Geometry and vibrations of OB(O)[C@@H]1N[C@H]1Cl, C2H5BClNO2 (computed, gas phase, Å, at the energy minimum)

12
C2H5BClNO2
B 0.66 0.70 -0.79
H -0.07 -2.08 0.96
O 0.24 0.19 -1.98
O 1.34 1.87 -0.73
H -0.15 -0.67 -1.83
H 1.48 2.26 -1.60
Cl -1.50 -0.49 2.58
H -1.91 0.08 0.32
H 0.99 -0.04 1.38
C -1.08 -0.34 0.89
C 0.33 -0.08 0.53
N -0.34 -1.40 0.26

Harmonic vibrations (cm^-1): 85, 124, 169, 277, 358, 413, 525, 556, 644, 708, 764, 804, 831, 923, 1016, 1028, 1077, 1097, 1138, 1198, 1245, 1305, 1340, 1433, 1484, 3171, 3193, 3530, 3761, 3857
Zero-point energy: 227.6 kJ/mol
Entropy at 298.15 K (vibrations below 60 cm^-1 counted as 60): 354.5 J/(mol K)
Rotational constants (GHz): 5.150, 1.089, 0.964